## Vibrations (computed, isolated molecules, harmonic)

### C[C@@H](CO)[C@H]1CCCC[C@@H]1OCn1cnnn1, C11H20N4O2

Vibrational wavenumbers, cm⁻¹: 25, 42, 54, 65, 87, 110, 123, 163, 196, 213, 217, 236, 263, 273, 327, 339, 374, 382, 417, 444, 472, 485, 535, 560, 582, 667, 730, 763, 791, 832, 863, 870, 880, 902, 920, 955, 964, 974, 978, 1024, 1032, 1043, 1062, 1074, 1076, 1094, 1111, 1119, 1120, 1140, 1148, 1182, 1186, 1195, 1225, 1243, 1256, 1274, 1289, 1302, 1319, 1330, 1339, 1352, 1361, 1372, 1380, 1389, 1393, 1398, 1402, 1417, 1421, 1426, 1430, 1463, 1490, 1492, 1495, 1498, 1505, 1509, 1512, 1520, 1526, 3013, 3016, 3019, 3023, 3024, 3028, 3029, 3036, 3039, 3067, 3076, 3080, 3082, 3088, 3096, 3109, 3117, 3141, 3287, 3837
Zero-point energy: 845 kJ/mol
Entropy at 298.15 K (vibrations below 60 cm^-1 counted as 60): 543.8 J/(mol K)
Rotational constants (GHz): 0.614, 0.358, 0.282

### C[C@@H](CO)[C@H]1CCCC[C@H]1OCn1cnnn1, C11H20N4O2

Vibrational wavenumbers, cm⁻¹: 29, 46, 65, 76, 90, 98, 134, 146, 198, 210, 237, 246, 260, 298, 306, 322, 348, 372, 412, 445, 467, 491, 523, 641, 669, 682, 729, 761, 785, 819, 845, 873, 874, 899, 908, 929, 948, 974, 976, 1025, 1032, 1048, 1055, 1060, 1073, 1088, 1100, 1113, 1116, 1145, 1153, 1165, 1180, 1186, 1236, 1245, 1246, 1274, 1286, 1302, 1315, 1326, 1341, 1351, 1365, 1376, 1382, 1388, 1394, 1400, 1405, 1414, 1422, 1431, 1436, 1461, 1486, 1490, 1494, 1497, 1500, 1506, 1511, 1517, 1524, 2992, 3018, 3018, 3031, 3033, 3037, 3038, 3057, 3058, 3070, 3074, 3077, 3085, 3090, 3106, 3110, 3122, 3142, 3284, 3851
Zero-point energy: 845 kJ/mol
Entropy at 298.15 K (vibrations below 60 cm^-1 counted as 60): 541.5 J/(mol K)
Rotational constants (GHz): 0.652, 0.378, 0.284